Reaction enthalpies from bond strengths (computed, gas phase, 298.15 K, bond dissociation enthalpies in kJ/mol, from a machine-learned potential, ±2 kJ/mol)

C=CCCC(C#CC)=NO + [H][H] (hydrogen) → O (water) + C=CCCC(=N)C#CC
Broken: O-N in C=CCCC(C#CC)=NO 267, H-H in [H][H] (hydrogen) 435
Formed: O-H in O (water) 496, N-H in C=CCCC(=N)C#CC 388
ΔH = 702 - 884 = -182 kJ/mol

CC#CC(CCC#N)=NO + Cl (hydrogen chloride) → CCl (chloromethane) + C#CC(CCC#N)=NO
Broken: C-C in CC#CC(CCC#N)=NO 533, Cl-H in Cl (hydrogen chloride) 431
Formed: C-Cl in CCl (chloromethane) 350, C-H in C#CC(CCC#N)=NO 559
ΔH = 964 - 909 = 55 kJ/mol

CC#CCC(=NO)C(C)C + [H][H] (hydrogen) → C (methane) + CC#CCC(CC)=NO
Broken: C-C in CC#CCC(=NO)C(C)C 320, H-H in [H][H] (hydrogen) 435
Formed: C-H in C (methane) 438, C-H in CC#CCC(CC)=NO 365
ΔH = 755 - 803 = -48 kJ/mol

CC#CCC(=NO)C1CCC1 + CCl (chloromethane) → CC#CC + ON=C(CCl)C1CCC1
Broken: C-C in CC#CCC(=NO)C1CCC1 465, C-Cl in CCl (chloromethane) 350
Formed: C-C in CC#CC 524, C-Cl in ON=C(CCl)C1CCC1 293
ΔH = 815 - 817 = -2 kJ/mol